Bond lengths and angles of C=C/C=C(\C#N)C=O (calculated, isolated molecules, atoms numbered as in the SMILES, hydrogens last)

| bond | length (Å) |
| --- | --- |
| C1=C2 | 1.341 |
| C2-C3 | 1.442 |
| C3=C4 | 1.352 |
| C4-C5 | 1.430 |
| C5#N6 | 1.159 |
| C4-C7 | 1.488 |
| C7=O8 | 1.207 |

| angle | value (degrees) |
| --- | --- |
| C1-C2-C3 | 121.5 |
| C2-C3-C4 | 125.2 |
| C3-C4-C5 | 122.0 |
| C3-C4-C7 | 120.7 |
| C5-C4-C7 | 117.3 |
| C4-C5-N6 | 178.5 |
| C4-C7-O8 | 122.9 |